# Electron affinities of radicals (computed, isolated molecules, 298.15 K, machine-learned potential, ±0.5 kcal/mol)

| radical | anion | electron affinity (kcal/mol) |
| --- | --- | --- |
| CN(C)[C](CN)C(=O)NCC1CC1 | CN(C)[C-](CN)C(=O)NCC1CC1 | 31.8 |
| O=C(O)[CH]CCCC[N+](=O)[O-] | O=C(O)[CH-]CCCC[N+](=O)[O-] | 51.4 |
| CN(C)C(CN)C(=O)[N]CC1CC1 | CN(C)C(CN)C(=O)[N-]CC1CC1 | 68.4 |
| [O]C(=O)CCCCC[N+](=O)[O-] | O=C([O-])CCCCC[N+](=O)[O-] | 88.4 |